Calculated positions (Å), displacements from the relaxed shape (Å), forces (eV/Å, ±0.009) and work on the way back, half of force times distance (eV), distorted molecules. Atoms in the order of the SMILES, hydrogens last

C=CO[C@@H](/C=C\[C@H]1CO1)[N+](=O)[O-]

atom	x (Å)	y (Å)	z (Å)	dx (Å)	dy (Å)	dz (Å)	Fx (eV/Å)	Fy (eV/Å)	Fz (eV/Å)	work (eV)
C1	0.755	2.671	1.574	0.054	0.038	0.118	-4.366	-5.456	-8.036	0.696
C2	0.809	1.518	2.169	0.017	-0.063	-0.096	1.858	1.298	6.192	0.322
O3	0.222	0.296	2.019	-0.161	-0.002	0.010	2.632	0.916	2.690	0.199
C4	-0.117	-0.004	0.801	-0.001	-0.057	0.054	0.014	5.290	-5.066	0.288
C5	-0.191	-1.352	0.549	0.103	0.066	-0.039	-2.449	-4.797	2.710	0.337
C6	0.016	-2.176	-0.434	-0.006	-0.033	0.053	0.933	2.857	-1.443	0.088
C7	0.485	-1.790	-1.707	-0.138	-0.075	0.063	6.166	-0.294	-2.287	0.486
C8	-0.182	-0.921	-2.566	-0.104	-0.091	0.145	3.073	2.608	-6.444	0.746
O9	1.031	-0.362	-1.889	0.000	-0.002	0.051	-2.215	-1.739	0.138	-0.005
N10	-1.453	0.682	0.610	0.068	0.001	-0.009	-4.170	0.050	0.798	0.145
O11	-2.189	0.894	1.568	0.001	0.094	-0.054	1.070	-0.344	0.740	0.036
O12	-1.843	0.969	-0.498	0.021	-0.009	0.018	0.891	-0.052	-1.769	0.006
H13	0.339	2.510	0.400	0.075	-0.095	-0.070	0.729	1.112	2.938	0.128
H14	1.162	3.536	1.697	0.080	-0.041	-0.113	2.591	4.646	1.579	0.081
H15	1.304	1.753	3.228	0.088	0.116	-0.027	-1.141	-1.925	-1.846	0.137
H16	0.310	0.582	-0.086	-0.148	0.070	-0.036	0.886	-0.976	1.514	0.127
H17	-0.710	-1.848	1.370	0.026	0.057	-0.079	0.301	-0.058	0.391	0.013
H18	-0.132	-3.158	-0.548	0.043	0.050	-0.111	-1.159	-3.807	1.276	0.191
H19	1.395	-2.446	-2.166	0.075	-0.015	0.027	-2.723	1.053	0.994	0.097
H20	0.117	-0.811	-3.941	-0.003	0.118	-0.171	-1.249	-0.970	4.270	0.420
H21	-1.052	-0.404	-2.351	-0.019	0.011	0.067	-1.669	0.591	0.660	-0.041

Sum of the work: 4.497 eV. Energy above the relaxed shape: 4.901 eV

CS(=O)(=O)[C@@H](Br)CC[N+](=O)[O-]

atom	x (Å)	y (Å)	z (Å)	dx (Å)	dy (Å)	dz (Å)	Fx (eV/Å)	Fy (eV/Å)	Fz (eV/Å)	work (eV)
C1	2.807	-0.797	0.351	0.082	0.058	-0.129	-1.536	0.442	11.437	0.788
S2	1.365	0.188	0.716	0.081	0.053	0.023	-1.432	-12.168	10.468	0.260
O3	1.105	0.349	2.225	0.011	-0.051	0.138	1.228	-0.247	-5.126	0.341
O4	1.366	1.170	-0.144	0.007	-0.056	0.094	0.106	10.537	-7.778	0.660
C5	-0.076	-1.002	0.032	0.010	-0.127	-0.080	2.119	3.356	12.279	0.694
Br6	0.106	-2.675	0.847	0.158	-0.062	-0.117	-0.560	-0.656	0.365	0.045
C7	-1.102	-0.085	0.389	0.319	0.117	-0.025	-10.594	-1.978	0.019	1.806
C8	-1.685	1.184	-0.207	-0.031	0.034	0.025	7.584	0.049	-0.470	0.123
N9	-1.708	1.087	-1.870	-0.016	-0.009	-0.141	-0.552	7.852	14.609	1.061
O10	-1.803	2.214	-2.109	0.013	0.051	0.192	-0.644	4.825	-6.722	0.526
O11	-1.602	0.040	-2.147	0.013	0.035	0.131	1.056	-11.301	-8.098	0.721
H12	2.683	-1.895	1.124	-0.042	-0.224	-0.070	0.695	3.696	-1.566	0.374
H13	3.563	-0.137	0.670	0.011	0.037	0.003	1.585	0.075	-0.155	-0.010
H14	2.771	-1.299	-0.421	0.011	-0.084	0.123	-0.138	-3.570	-8.517	0.375
H15	-0.025	-1.068	-0.853	-0.085	-0.027	0.098	1.396	-1.172	-12.093	0.636
H16	-1.524	0.117	1.350	-0.024	0.183	-0.143	1.283	-0.921	1.616	0.215
H17	-2.372	-0.781	0.055	-0.170	0.112	-0.050	3.070	0.658	0.804	0.244
H18	-2.593	1.521	0.156	0.035	-0.019	0.100	-1.579	0.351	0.762	-0.007
H19	-0.703	1.825	0.172	0.193	-0.064	0.166	-3.086	0.169	-1.835	0.456

Sum of the work: 9.307 eV. Energy above the relaxed shape: 10.058 eV

c1ccc([C@@H]2CC[C@@H]([C@H]3CO3)C2)cc1

atom	x (Å)	y (Å)	z (Å)	dx (Å)	dy (Å)	dz (Å)	Fx (eV/Å)	Fy (eV/Å)	Fz (eV/Å)	work (eV)
C1	-2.398	3.745	0.580	-0.024	0.012	0.018	2.981	-3.244	-1.952	0.073
C2	-2.526	2.608	1.355	0.003	0.009	-0.001	-0.042	-0.521	-0.049	0.002
C3	-1.817	1.433	1.084	-0.004	-0.011	0.013	0.529	0.332	-1.128	0.010
C4	-0.925	1.355	-0.022	0.004	-0.040	-0.012	-1.136	2.100	0.942	0.050
C5	-0.138	0.173	-0.301	0.007	0.022	0.021	0.515	-2.631	-0.864	0.036
C6	-0.967	-1.151	-0.526	0.004	-0.032	0.018	0.755	1.119	-0.713	0.023
C7	0.115	-2.221	-0.570	0.012	-0.017	0.004	-0.716	-0.596	0.239	-0.001
C8	1.113	-1.789	0.507	0.002	0.000	-0.009	-0.313	-0.577	1.173	0.006
C9	2.545	-2.035	0.165	-0.006	-0.006	0.014	-0.103	-0.374	-0.729	0.004
C10	3.005	-3.016	-0.835	0.016	-0.005	0.001	0.642	1.003	0.896	-0.003
O11	2.957	-1.602	-1.120	-0.010	0.012	0.034	0.292	-0.142	-0.444	0.010
C12	0.841	-0.292	0.797	0.008	-0.006	0.017	-0.113	0.501	0.073	0.001
C13	-0.782	2.519	-0.804	0.002	-0.019	-0.008	-0.291	-0.198	0.273	0.000
C14	-1.500	3.678	-0.523	-0.002	-0.020	-0.008	-0.741	-0.415	1.334	0.000
H15	-2.924	4.578	0.760	0.007	-0.055	-0.025	-1.800	2.869	0.684	0.094
H16	-3.237	2.610	2.153	-0.028	-0.007	-0.043	-0.215	-0.042	0.476	0.007
H17	-1.972	0.551	1.680	-0.028	-0.020	-0.018	-0.062	-0.106	0.274	0.001
H18	0.437	0.280	-1.241	0.005	-0.049	-0.007	-0.158	0.273	0.388	0.008
H19	-1.573	-1.073	-1.426	-0.002	0.007	0.025	0.034	-0.124	-0.096	0.002
H20	-1.633	-1.279	0.292	0.014	-0.008	-0.009	-0.589	-0.252	0.869	0.007
H21	0.623	-2.151	-1.529	0.028	0.025	0.019	-0.095	-0.238	-0.227	0.006
H22	-0.313	-3.253	-0.407	-0.023	-0.045	0.012	0.671	1.041	-0.269	0.033
H23	0.922	-2.363	1.435	-0.001	-0.006	0.005	0.047	0.212	-0.337	0.002
H24	3.249	-1.769	0.912	-0.016	-0.008	-0.013	0.526	0.205	0.777	0.010
H25	4.001	-3.453	-0.756	0.023	-0.010	0.005	-0.295	0.201	-0.049	0.005
H26	2.268	-3.567	-1.339	0.018	0.039	0.021	-0.743	-0.766	-0.670	0.029
H27	0.360	-0.119	1.784	-0.003	0.033	0.030	0.424	-0.242	-0.528	0.013
H28	1.769	0.287	0.748	0.024	-0.024	-0.023	-0.173	-0.013	0.200	0.004
H29	-0.114	2.505	-1.657	-0.013	-0.011	-0.021	0.030	-0.022	0.048	0.001
H30	-1.371	4.542	-1.120	-0.001	-0.031	0.018	0.136	0.648	-0.591	0.015

Sum of the work: 0.446 eV. Energy above the relaxed shape: 0.436 eV

C=C(/C=C/O)P(C)C

atom	x (Å)	y (Å)	z (Å)	dx (Å)	dy (Å)	dz (Å)	Fx (eV/Å)	Fy (eV/Å)	Fz (eV/Å)	work (eV)
C1	-1.260	1.512	0.467	0.000	0.000	0.000	0.003	0.028	-0.008	0.000
C2	-0.635	0.322	0.441	0.000	0.000	0.000	-0.158	0.027	0.009	0.000
C3	-1.423	-0.905	0.556	0.000	0.000	0.000	-2.369	0.276	-0.116	0.000
C4	-0.914	-2.131	0.735	0.000	0.000	0.000	-0.200	-0.006	-0.015	0.000
O5	-1.637	-3.275	0.848	0.000	0.000	0.000	0.057	-0.017	0.005	0.000
P6	1.186	0.149	0.333	0.000	0.000	0.000	0.016	-0.014	-0.016	0.000
C7	1.719	1.884	0.093	0.000	0.000	0.000	-0.015	-0.011	-0.004	0.000
C8	1.322	-0.430	-1.410	0.000	0.000	0.000	0.002	0.012	0.006	0.000
H9	-2.337	1.563	0.577	0.000	0.000	0.000	0.014	-0.007	-0.002	0.000
H10	-0.732	2.451	0.391	0.000	0.000	0.000	0.006	-0.014	0.006	0.000
H11	-2.611	-0.780	0.499	-0.108	0.011	-0.005	2.656	-0.313	0.132	0.145
H12	0.146	-2.323	0.822	0.000	0.000	0.000	0.002	0.024	0.003	0.000
H13	-2.571	-3.059	0.778	0.000	0.000	0.000	-0.020	0.023	-0.003	0.000
H14	1.189	2.376	-0.723	0.000	0.000	0.000	0.005	-0.001	0.004	0.000
H15	2.784	1.868	-0.139	0.000	0.000	0.000	0.003	0.001	0.004	0.000
H16	1.585	2.453	1.012	0.000	0.000	0.000	-0.001	0.004	0.000	0.000
H17	0.792	0.235	-2.093	0.000	0.000	0.000	-0.001	-0.003	0.002	0.000
H18	0.913	-1.434	-1.503	0.000	0.000	0.000	-0.004	-0.002	-0.003	0.000
H19	2.375	-0.465	-1.685	0.000	0.000	0.000	0.004	-0.006	-0.002	0.000

Sum of the work: 0.145 eV. Energy above the relaxed shape: 0.162 eV

CC[C@@H]1CC[C@H](Cl)C1=O

atom	x (Å)	y (Å)	z (Å)	dx (Å)	dy (Å)	dz (Å)	Fx (eV/Å)	Fy (eV/Å)	Fz (eV/Å)	work (eV)
C1	-1.644	-0.651	-1.465	0.000	0.000	0.000	0.054	0.022	-0.024	0.000
C2	-1.454	-1.094	-0.020	0.000	0.000	0.000	0.120	-0.239	-0.355	0.000
C3	-0.249	-0.465	0.667	0.000	0.000	0.000	-3.871	2.126	2.433	0.000
C4	-0.196	1.061	0.787	0.000	0.000	0.000	-1.090	1.494	0.893	0.000
C5	1.299	1.358	0.964	0.000	0.000	0.000	0.269	1.855	0.688	0.000
C6	1.974	0.410	-0.012	0.000	0.000	0.000	1.570	4.013	0.379	0.000
Cl7	1.900	1.063	-1.681	0.000	0.000	0.000	0.069	0.227	-0.253	0.000
C8	0.982	-0.507	0.132	-0.092	0.326	0.127	4.977	-15.939	-6.623	3.248
O9	1.384	-1.915	-0.416	0.000	0.000	0.000	-1.775	6.463	2.539	0.000
H10	-2.490	-1.170	-1.912	0.000	0.000	0.000	-0.010	-0.007	0.031	0.000
H11	-0.762	-0.876	-2.063	0.000	0.000	0.000	0.009	-0.021	0.044	0.000
H12	-1.838	0.418	-1.540	0.000	0.000	0.000	-0.018	0.006	0.002	0.000
H13	-2.348	-0.862	0.562	0.000	0.000	0.000	0.102	0.085	0.072	0.000
H14	-1.326	-2.176	0.011	0.000	0.000	0.000	0.050	0.051	-0.003	0.000
H15	-0.169	-0.884	1.678	0.000	0.000	0.000	-0.092	0.029	0.085	0.000
H16	-0.797	1.436	1.613	0.000	0.000	0.000	0.000	0.186	-0.007	0.000
H17	-0.551	1.529	-0.131	0.000	0.000	0.000	0.001	-0.046	-0.004	0.000
H18	1.615	1.082	1.974	0.000	0.000	0.000	-0.005	0.003	-0.011	0.000
H19	1.566	2.398	0.792	0.000	0.000	0.000	-0.070	0.107	0.118	0.000
H20	3.013	0.174	0.188	0.000	0.000	0.000	-0.289	-0.417	-0.006	0.000

Sum of the work: 3.248 eV. Energy above the relaxed shape: 3.970 eV